## Calculated conformers (isolated molecules, atoms numbered as in the SMILES, hydrogens last, from a machine-learned potential, ±0.4 kJ/mol)

### FC(F)(F)CS[C@@]12CCCC[C@@H]1CO[C@H](Cl)N2

conformer: shape, relative energy (kJ/mol)
1: F1-C2-C5-S6 -60°; C2-C5-S6-C7 -116°; C5-S6-C7-C8 170°; S6 on C7 axial; N17 on C7 equatorial; C13 on C12 axial; S6 on C7 equatorial; C8 on C7 axial; C11 on C12 equatorial; Cl16 on C15 axial, 0.0
2: F1-C2-C5-S6 -70°; C2-C5-S6-C7 80°; C5-S6-C7-C8 35°; S6 on C7 axial; N17 on C7 equatorial; C13 on C12 axial; S6 on C7 equatorial; C8 on C7 axial; C11 on C12 equatorial; Cl16 on C15 axial, 21.0
3: F1-C2-C5-S6 -57°; C2-C5-S6-C7 -83°; C5-S6-C7-C8 -152°, 22.2
4: F1-C2-C5-S6 62°; C2-C5-S6-C7 -116°; C5-S6-C7-C8 171°, 24.1
5: F1-C2-C5-S6 -57°; C2-C5-S6-C7 -84°; C5-S6-C7-C8 -25°, 27.7

### FC(F)(F)CS[C@@]12CCCC[C@H]1CO[C@H](Cl)N2

1: F1-C2-C5-S6 -59°; C2-C5-S6-C7 -112°; C5-S6-C7-C8 70°; S6 on C7 axial; N17 on C7 equatorial; C13 on C12 equatorial; S6 on C7 axial; C8 on C7 equatorial; C11 on C12 equatorial; Cl16 on C15 equatorial, 0.0
2: F1-C2-C5-S6 63°; C2-C5-S6-C7 -86°; C5-S6-C7-C8 107°, 1.2
3: F1-C2-C5-S6 56°; C2-C5-S6-C7 129°; C5-S6-C7-C8 69°; S6 on C7 axial; N17 on C7 equatorial; C13 on C12 equatorial; S6 on C7 axial; C8 on C7 equatorial; C11 on C12 equatorial; Cl16 on C15 equatorial, 2.6
4: F1-C2-C5-S6 178°; C2-C5-S6-C7 175°; C5-S6-C7-C8 142°, 11.1

### CC(C)CNC(=O)OCC(=O)O

1: C1-C2-C4-N5 -177°; C2-C4-N5-C6 74°; C4-N5-C6-O7 11°; N5-C6-O8-C9 171°; C6-O8-C9-C10 -73°, 0.0
2: C1-C2-C4-N5 -175°; C2-C4-N5-C6 86°; C4-N5-C6-O7 -1°; N5-C6-O8-C9 -172°; C6-O8-C9-C10 75°, 2.1
3: C1-C2-C4-N5 -62°; C2-C4-N5-C6 103°; C4-N5-C6-O7 -2°; N5-C6-O8-C9 -173°; C6-O8-C9-C10 75°, 3.1
4: C1-C2-C4-N5 61°; C2-C4-N5-C6 72°; C4-N5-C6-O7 -165°; N5-C6-O8-C9 -173°; C6-O8-C9-C10 74°, 4.5

### C=C[C@@H](O)C(=O)OCC1CC1

1: C1-C2-C3-O4 -4°; C2-C3-O4-H16 112°; C2-C3-C5-O6 -114°; C3-C5-O7-C8 -176°; C5-O7-C8-C9 96°; hydrogen bond O4-H···O6 2.05 Å, 0.0
2: C1-C2-C3-O4 -4°; C2-C3-O4-H16 114°; C2-C3-C5-O6 -116°; C3-C5-O7-C8 -177°; C5-O7-C8-C9 77°; hydrogen bond O4-H···O6 2.04 Å, 0.2
3: C1-C2-C3-O4 -4°; C2-C3-O4-H16 115°; C2-C3-C5-O6 -118°; C3-C5-O7-C8 179°; C5-O7-C8-C9 -94°; hydrogen bond O4-H···O6 2.04 Å, 0.5
4: C1-C2-C3-O4 -3°; C2-C3-O4-H16 118°; C2-C3-C5-O6 -119°; C3-C5-O7-C8 -180°; C5-O7-C8-C9 175°; hydrogen bond O4-H···O6 2.04 Å, 1.2
5: C1-C2-C3-O4 125°; C2-C3-O4-H16 116°; C2-C3-C5-O6 -113°; C3-C5-O7-C8 -176°; C5-O7-C8-C9 92°; hydrogen bond O4-H···O6 2.03 Å, 4.3

### CN(C)[C@@H](CO)[C@@]1(N(C)c2nnsn2)CC[C@H](S(N)(=O)=O)CN1

1: C1-N2-C4-C5 149°; N2-C4-C5-O6 -55°; C4-C5-O6-H33 39°; N2-C4-C7-N8 159°; C4-C7-N8-C9 100°; C4 on C7 equatorial; N8 on C7 axial; S18 on C17 equatorial; hydrogen bond O6-H···N2 2.17 Å; hydrogen bond N23-H···N14 2.11 Å, 0.0
2: C1-N2-C4-C5 84°; N2-C4-C5-O6 74°; C4-C5-O6-H33 31°; N2-C4-C7-N8 50°; C4-C7-N8-C9 65°; hydrogen bond O6-H···N23 1.91 Å; hydrogen bond N23-H···N14 1.96 Å, 9.4
3: C1-N2-C4-C5 -74°; N2-C4-C5-O6 -178°; C4-C5-O6-H33 67°; N2-C4-C7-N8 153°; C4-C7-N8-C9 110°; C4 on C7 equatorial; N8 on C7 axial; S18 on C17 equatorial; hydrogen bond N23-H···N11 2.11 Å, 12.2
4: C1-N2-C4-C5 -39°; N2-C4-C5-O6 69°; C4-C5-O6-H33 75°; N2-C4-C7-N8 -54°; C4-C7-N8-C9 87°; hydrogen bond O6-H···N14 1.94 Å; hydrogen bond N23-H···N14 2.05 Å, 17.5
5: C1-N2-C4-C5 170°; N2-C4-C5-O6 84°; C4-C5-O6-H33 -78°; N2-C4-C7-N8 -168°; C4-C7-N8-C9 103°; C4 on C7 equatorial; N8 on C7 axial; S18 on C17 equatorial; hydrogen bond N23-H···N11 2.10 Å, 21.1

### CC(C)(C)[C@@H]1CCC[C@@H]2C[C@H](CCO)CC[C@@H]2C1

1: C1-C2-C5-C6 -47°; C10-C11-C12-C13 56°; C11-C12-C13-O14 57°; C12-C13-O14-H43 61°, 0.0
2: C1-C2-C5-C6 -164°; C10-C11-C12-C13 56°; C11-C12-C13-O14 62°; C12-C13-O14-H43 -64°, 0.3
3: C1-C2-C5-C6 75°; C10-C11-C12-C13 164°; C11-C12-C13-O14 -65°; C12-C13-O14-H43 177°, 0.5
4: C1-C2-C5-C6 -47°; C10-C11-C12-C13 163°; C11-C12-C13-O14 -63°; C12-C13-O14-H43 -63°, 0.8
5: C1-C2-C5-C6 -164°; C10-C11-C12-C13 161°; C11-C12-C13-O14 176°; C12-C13-O14-H43 179°, 2.1